## Bond strengths (calculated, isolated molecules, 298.15 K, some bonds left out, ±1.9 kJ/mol)

### N#CCC1NC1CF

bond: radicals formed | bond dissociation enthalpy (kJ/mol)
C-C: [CH2]C#N + FCC1[CH]N1 | 372
C-H: N#C[CH]C1NC1CF + hydrogen atom, [H] | 378
C-H: N#CCC1NC1[CH]F + hydrogen atom, [H] | 408
N-H: N#CCC1[N]C1CF + hydrogen atom, [H] | 409
C-C: N#CCC1[CH]N1 + [CH2]F | 410
C-H: N#CCC1N[C]1CF + hydrogen atom, [H] | 434
C-H: N#CC[C]1NC1CF + hydrogen atom, [H] | 443
C-F: [CH2]C1NC1CC#N + fluorine atom, [F] | 456
C-C: [C]#N + [CH2]C1NC1CF | 491

### N#CCC1NC1c1ccc(Cl)cc1

C-C: [CH2]C#N + Clc1ccc(C2[CH]N2)cc1 | 375
C-H: N#C[CH]C1NC1c1ccc(Cl)cc1 + hydrogen atom, [H] | 375
C-H: N#CCC1N[C]1c1ccc(Cl)cc1 + hydrogen atom, [H] | 406
C-Cl: N#CCC1NC1c1cc[c]cc1 + chlorine atom, [Cl] | 406
N-H: N#CCC1[N]C1c1ccc(Cl)cc1 + hydrogen atom, [H] | 407
C-H: N#CC[C]1NC1c1ccc(Cl)cc1 + hydrogen atom, [H] | 436
C-C: N#CCC1[CH]N1 + Clc1cc[c]cc1 | 466
C-H: N#CCC1NC1c1[c]cc(Cl)cc1 + hydrogen atom, [H] | 478
C-H: N#CCC1NC1c1c[c]c(Cl)cc1 + hydrogen atom, [H] | 479
C-C: [C]#N + [CH2]C1NC1c1ccc(Cl)cc1 | 497

### N#CCC1NC1c1ccc(N)cc1

C-H: N#C[CH]C1NC1c1ccc(N)cc1 + hydrogen atom, [H] | 375
C-C: [CH2]C#N + Nc1ccc(C2[CH]N2)cc1 | 375
N-H: N#CCC1NC1c1ccc([NH])cc1 + hydrogen atom, [H] | 381
C-H: N#CCC1N[C]1c1ccc(N)cc1 + hydrogen atom, [H] | 404
N-H: N#CCC1[N]C1c1ccc(N)cc1 + hydrogen atom, [H] | 405
C-N: N#CCC1NC1c1cc[c]cc1 + amino radical, [NH2] | 437
C-H: N#CC[C]1NC1c1ccc(N)cc1 + hydrogen atom, [H] | 437
C-C: N#CCC1[CH]N1 + Nc1cc[c]cc1 | 468
C-H: N#CCC1NC1c1[c]cc(N)cc1 + hydrogen atom, [H] | 473
C-H: N#CCC1NC1c1c[c]c(N)cc1 + hydrogen atom, [H] | 475
C-C: [C]#N + [CH2]C1NC1c1ccc(N)cc1 | 492

### N#Cc1ccc(C2NC2c2ccccc2)cc1

C-H: N#Cc1ccc([C]2NC2c2ccccc2)cc1 + hydrogen atom, [H] | 396
C-H: N#Cc1ccc(C2N[C]2c2ccccc2)cc1 + hydrogen atom, [H] | 403
N-H: N#Cc1ccc(C2[N]C2c2ccccc2)cc1 + hydrogen atom, [H] | 404
C-C: N#Cc1ccc(C2[CH]N2)cc1 + phenyl radical, [c]1ccccc1 | 463
C-C: N#Cc1cc[c]cc1 + [CH]1NC1c1ccccc1 | 467
C-H: N#Cc1ccc(C2NC2c2[c]cccc2)cc1 + hydrogen atom, [H] | 471
C-H: N#Cc1ccc(C2NC2c2c[c]ccc2)cc1 + hydrogen atom, [H] | 472
C-H: N#Cc1ccc(C2NC2c2cc[c]cc2)cc1 + hydrogen atom, [H] | 473
C-H: N#Cc1c[c]c(C2NC2c2ccccc2)cc1 + hydrogen atom, [H] | 474
C-H: N#Cc1[c]cc(C2NC2c2ccccc2)cc1 + hydrogen atom, [H] | 479
C-C: [C]#N + [c]1ccc(C2NC2c2ccccc2)cc1 | 563

### NC1NC1C1CO1

C-N: amino radical, [NH2] + [CH]1NC1C1CO1 | 401
N-H: NC1[N]C1C1CO1 + hydrogen atom, [H] | 405
N-H: [NH]C1NC1C1CO1 + hydrogen atom, [H] | 407
C-H: N[C]1NC1C1CO1 + hydrogen atom, [H] | 421
C-H: NC1N[C]1C1CO1 + hydrogen atom, [H] | 423
C-C: NC1[CH]N1 + [CH]1CO1 | 427
C-H: NC1NC1[C]1CO1 + hydrogen atom, [H] | 430
C-H: NC1NC1C1[CH]O1 + hydrogen atom, [H] | 437

### NC1NC1CO

C-H: NC1NC1[CH]O + hydrogen atom, [H] | 385
C-O: [CH2]C1NC1N + hydroxyl radical, [OH] | 393
C-C: NC1[CH]N1 + [CH2]O | 394
N-H: [NH]C1NC1CO + hydrogen atom, [H] | 399
C-N: amino radical, [NH2] + OCC1[CH]N1 | 403
N-H: NC1[N]C1CO + hydrogen atom, [H] | 408
C-H: N[C]1NC1CO + hydrogen atom, [H] | 421
C-H: NC1N[C]1CO + hydrogen atom, [H] | 437
O-H: NC1NC1C[O] + hydrogen atom, [H] | 447

### NC1NC1O

C-N: amino radical, [NH2] + OC1[CH]N1 | 397
N-H: [NH]C1NC1O + hydrogen atom, [H] | 399
N-H: NC1[N]C1O + hydrogen atom, [H] | 415
C-H: N[C]1NC1O + hydrogen atom, [H] | 417
C-H: NC1N[C]1O + hydrogen atom, [H] | 430
C-O: NC1[CH]N1 + hydroxyl radical, [OH] | 433

### NC1NC1S

C-S: NC1[CH]N1 + sulfanyl radical, [SH] | 327
S-H: NC1NC1[S] + hydrogen atom, [H] | 340
C-N: amino radical, [NH2] + SC1[CH]N1 | 390
N-H: NC1[N]C1S + hydrogen atom, [H] | 399
N-H: [NH]C1NC1S + hydrogen atom, [H] | 400
C-H: N[C]1NC1S + hydrogen atom, [H] | 408
C-H: NC1N[C]1S + hydrogen atom, [H] | 408